Relaxed molecules: calculated positions (pm); atoms in the order of the SMILES, hydrogens last

atom,x (pm),y (pm),z (pm)
C1,-166.8,52.9,-284.8
C2,-76.2,103.6,-223.4
C3,31.2,164.7,-145.8
C4,2.8,152.6,3.6
N5,100.7,229.1,88.5
O6,197.0,269.4,28.1
C7,4.5,10.8,54.7
C8,-111.1,-48.3,104.7
C9,-108.8,-179.8,149.8
C10,9.4,-252.7,145.9
C11,125.5,-193.8,96.8
C12,123.0,-62.6,51.5
H13,-245.5,8.2,-340.1
H14,126.1,116.9,-169.4
H15,41.3,269.9,-172.7
H16,-93.7,197.6,28.1
H17,-203.1,8.4,107.2
H18,-199.3,-225.1,187.9
H19,11.4,-354.8,181.3
H20,217.8,-249.9,94.1
H21,213.8,-17.1,13.8

Bonds of each atom but hydrogen, with their lengths:
C1: C2 120.6, H13 106.1
C2: C1 120.6, C3 145.9
C3: C2 145.9, C4 152.6, H14 108.8, H15 109.1
C4: C3 152.6, N5 150.5, C7 150.7, H16 109.3
N5: C4 150.5, O6 120.6
O6: N5 120.6
C7: C4 150.7, C8 139.1, C12 139.4
C8: C7 139.1, C9 139.0, H17 108.1
C9: C8 139.0, C10 138.9, H18 108.1
C10: C9 138.9, C11 139.1, H19 108.1
C11: C10 139.1, C12 138.8, H20 108.0
C12: C7 139.4, C11 138.8, H21 108.3

Double bond: N5=O6
Triple bond: C1#C2
Aromatic bonds: C7:C8, C7:C12, C8:C9, C9:C10, C10:C11, C11:C12

SMILES: C#CC[C@H](N=O)c1ccccc1


atom,x (pm),y (pm),z (pm)
C1,-201.8,-284.9,40.9
C2,-121.4,-220.8,103.9
C3,-22.8,-142.0,177.8
C4,80.3,-77.7,87.5
N5,204.2,-125.9,101.4
C6,300.8,-74.9,24.8
C7,278.6,25.3,-68.4
C8,149.8,75.0,-81.6
C9,46.7,24.1,-3.0
C10,-93.6,78.6,-17.1
C11,-98.2,228.0,15.3
C12,-149.2,51.2,-156.7
H13,-272.3,-342.3,-13.9
H14,31.1,-206.7,246.8
H15,-74.6,-66.2,237.0
H16,399.7,-116.4,39.1
H17,359.9,63.3,-128.6
H18,129.3,153.5,-153.2
H19,-157.9,27.1,54.1
H20,-37.1,285.0,-54.8
H21,-61.1,247.7,115.8
H22,-200.4,265.1,8.4
H23,-251.4,88.0,-164.8
H24,-89.4,101.5,-232.9
H25,-149.1,-55.6,-178.1

Bonds of each atom but hydrogen, with their lengths:
C1: C2 120.6, H13 106.2
C2: C1 120.6, C3 146.3
C3: C2 146.3, C4 151.4, H14 108.9, H15 109.2
C4: C3 151.4, N5 133.7, C9 140.3
N5: C4 133.7, C6 133.4
C6: N5 133.4, C7 138.6, H16 108.2
C7: C6 138.6, C8 138.7, H17 108.1
C8: C7 138.7, C9 139.3, H18 108.2
C9: C4 140.3, C8 139.3, C10 151.2
C10: C9 151.2, C11 152.9, C12 152.7, H19 108.9
C11: C10 152.9, H20 109.1, H21 108.9, H22 108.9
C12: C10 152.7, H23 108.9, H24 109.1, H25 108.9

Triple bond: C1#C2
Aromatic bonds: C4:N5, C4:C9, N5:C6, C6:C7, C7:C8, C8:C9

SMILES: C#CCc1ncccc1C(C)C